Enthalpies of homolysis of Fc1ccc2cccc(Cc3ccccc3)c2c1, computed (gas phase, 298.15 K, ±0.7 kcal/mol):

bond	radicals formed	enthalpy of homolysis (kcal/mol)
C-F	fluorine atom ([F]) + [c]1ccc2cccc(Cc3ccccc3)c2c1	126.6
C-C	Fc1ccc2ccc[c]c2c1 + benzyl radical ([CH2]c1ccccc1)	91.7
C-C	[CH2]c1cccc2ccc(F)cc12 + phenyl radical ([c]1ccccc1)	90.1
C-H	Fc1[c]cc2cccc(Cc3ccccc3)c2c1 + hydrogen atom ([H])	115.2
C-H	Fc1c[c]c2cccc(Cc3ccccc3)c2c1 + hydrogen atom ([H])	113.3
C-H	Fc1ccc2[c]ccc(Cc3ccccc3)c2c1 + hydrogen atom ([H])	113.3
C-H	Fc1ccc2c[c]cc(Cc3ccccc3)c2c1 + hydrogen atom ([H])	112.9
C-H	Fc1ccc2cc[c]c(Cc3ccccc3)c2c1 + hydrogen atom ([H])	112.7
C-H	Fc1ccc2cccc([CH]c3ccccc3)c2c1 + hydrogen atom ([H])	83.7
C-H	Fc1ccc2cccc(Cc3[c]cccc3)c2c1 + hydrogen atom ([H])	112.5
C-H	Fc1ccc2cccc(Cc3c[c]ccc3)c2c1 + hydrogen atom ([H])	112.5
C-H	Fc1ccc2cccc(Cc3cc[c]cc3)c2c1 + hydrogen atom ([H])	112.9
C-H	Fc1[c]c2c(Cc3ccccc3)cccc2cc1 + hydrogen atom ([H])	114.9